Computed positions (Å), relaxed molecules. Atoms in the order of the SMILES, hydrogens last

CC(C)C=C=CCN(C)C

Positions:
C1 1.024 -2.763 -1.156
C2 0.470 -2.966 0.246
C3 -0.919 -3.599 0.201
C4 0.419 -1.682 1.039
C5 0.767 -0.504 0.589
C6 1.105 0.673 0.126
C7 0.154 1.592 -0.587
N8 0.092 2.901 0.050
C9 -0.534 2.812 1.356
C10 -0.639 3.830 -0.790
H11 1.073 -3.714 -1.685
H12 2.022 -2.329 -1.130
H13 0.382 -2.089 -1.725
H14 1.132 -3.650 0.786
H15 -0.887 -4.566 -0.301
H16 -1.319 -3.749 1.203
H17 -1.609 -2.954 -0.345
H18 0.050 -1.757 2.057
H19 2.121 1.030 0.250
H20 0.506 1.745 -1.610
H21 -0.840 1.120 -0.645
H22 0.019 2.121 1.987
H23 -1.576 2.460 1.289
H24 -0.531 3.793 1.827
H25 -0.655 4.812 -0.319
H26 -1.681 3.512 -0.957
H27 -0.148 3.919 -1.758

Bonds of each atom but hydrogen, with their lengths:
C1: C2 1.521, H11 1.089, H12 1.089, H13 1.091
C2: C1 1.521, C3 1.527, C4 1.510, H14 1.094
C3: C2 1.527, H15 1.090, H16 1.089, H17 1.091
C4: C2 1.510, C5 1.308, H18 1.085
C5: C4 1.308, C6 1.309
C6: C5 1.309, C7 1.502, H19 1.084
C7: C6 1.502, N8 1.457, H20 1.093, H21 1.102
N8: C7 1.457, C9 1.451, C10 1.450
C9: N8 1.451, H22 1.087, H23 1.102, H24 1.088
C10: N8 1.450, H25 1.089, H26 1.102, H27 1.089

Double bonds: C4=C5, C5=C6

COCN[C@H](C(=O)O)c1ccco1

Positions:
C1 -2.946 0.448 0.519
O2 -2.080 1.548 0.717
C3 -1.338 1.877 -0.430
N4 -0.333 0.908 -0.818
C5 0.632 0.600 0.239
C6 1.897 1.453 0.073
O7 2.738 1.536 0.923
O8 1.980 2.074 -1.104
C9 1.023 -0.840 0.197
C10 2.204 -1.499 0.267
C11 1.884 -2.895 0.197
C12 0.538 -2.973 0.090
O13 -0.013 -1.724 0.089
H14 -3.542 0.348 1.420
H15 -3.609 0.625 -0.333
H16 -2.392 -0.481 0.359
H17 -2.005 2.017 -1.286
H18 -0.845 2.819 -0.196
H19 -0.758 0.061 -1.166
H20 0.214 0.833 1.223
H21 1.163 1.822 -1.579
H22 3.172 -1.046 0.373
H23 2.568 -3.725 0.223
H24 -0.153 -3.789 0.001

Bonds of each atom but hydrogen, with their lengths:
C1: O2 1.414, H14 1.085, H15 1.094, H16 1.093
O2: C1 1.414, C3 1.405
C3: O2 1.405, N4 1.449, H17 1.094, H18 1.089
N4: C3 1.449, C5 1.464, H19 1.010
C5: N4 1.464, C6 1.535, C9 1.493, H20 1.094
C6: C5 1.535, O7 1.199, O8 1.333
O7: C6 1.199
O8: C6 1.333, H21 0.978
C9: C5 1.493, C10 1.354, O13 1.366
C10: C9 1.354, C11 1.434, H22 1.074
C11: C10 1.434, C12 1.352, H23 1.076
C12: C11 1.352, O13 1.365, H24 1.073
O13: C9 1.366, C12 1.365

Double bond: C6=O7
Aromatic bonds: C9:C10, C9:O13, C10:C11, C11:C12, C12:O13